## Calculated conformers (isolated molecules, atoms numbered as in the SMILES, hydrogens last, ±0.4 kJ/mol)

### C#C[C@@H]1C[C@H]1/C=C\C(=O)OC

| conformer | shape | energy above the lowest (kJ/mol) |
| --- | --- | --- |
| 1 | C4-C5-C6-C7 -148°; C6-C7-C8-O9 1°; C7-C8-O10-C11 180° | 0.0 |
| 2 | C4-C5-C6-C7 -147°; C6-C7-C8-O9 178°; C7-C8-O10-C11 -180° | 6.2 |
| 3 | C4-C5-C6-C7 35°; C6-C7-C8-O9 3°; C7-C8-O10-C11 -180° | 13.8 |

### N#CCCBr

| conformer | shape | energy above the lowest (kJ/mol) |
| --- | --- | --- |
| 1 | C2-C3-C4-Br5 179° | 0.0 |
| 2 | C2-C3-C4-Br5 -66° | 3.0 |

### C[C@@H]1CCC[C@@H]1NC(=O)N[C@@H]1CCCc2ccc3c(c21)CCO3

| conformer | shape | energy above the lowest (kJ/mol) |
| --- | --- | --- |
| 1 | C5-C6-N7-C8 148°; C6-N7-C8-O9 -10°; N7-C8-N10-C11 16°; C8-N10-C11-C12 64° | 0.0 |
| 2 | C5-C6-N7-C8 169°; C6-N7-C8-O9 -13°; N7-C8-N10-C11 176°; C8-N10-C11-C12 -107° | 5.3 |
| 3 | C5-C6-N7-C8 114°; C6-N7-C8-O9 10°; N7-C8-N10-C11 -166°; C8-N10-C11-C12 -120° | 5.5 |
| 4 | C5-C6-N7-C8 77°; C6-N7-C8-O9 14°; N7-C8-N10-C11 -168°; C8-N10-C11-C12 -117° | 6.3 |
| 5 | C5-C6-N7-C8 77°; C6-N7-C8-O9 16°; N7-C8-N10-C11 -167°; C8-N10-C11-C12 -97° | 6.4 |

### C[C@@H]1CCC[C@H]1NC(=O)N[C@H]1CCCc2ccc3c(c21)CCO3

| conformer | shape | energy above the lowest (kJ/mol) |
| --- | --- | --- |
| 1 | C5-C6-N7-C8 -81°; C6-N7-C8-O9 -12°; N7-C8-N10-C11 166°; C8-N10-C11-C12 120° | 0.0 |
| 2 | C5-C6-N7-C8 -80°; C6-N7-C8-O9 -14°; N7-C8-N10-C11 166°; C8-N10-C11-C12 118° | 0.0 |
| 3 | C5-C6-N7-C8 -113°; C6-N7-C8-O9 -9°; N7-C8-N10-C11 173°; C8-N10-C11-C12 120° | 2.9 |
| 4 | C5-C6-N7-C8 -82°; C6-N7-C8-O9 -172°; N7-C8-N10-C11 161°; C8-N10-C11-C12 122° | 5.5 |
| 5 | C5-C6-N7-C8 -73°; C6-N7-C8-O9 -15°; N7-C8-N10-C11 166°; C8-N10-C11-C12 107° | 6.3 |

### COc1c(C)c(C)nn1/C=C(/C#N)c1nc[nH]n1

| conformer | shape | energy above the lowest (kJ/mol) |
| --- | --- | --- |
| 1 | C1-O2-C3-C4 -102°; N8-N9-C10-C11 -153°; C10-C11-C14-N15 -130° | 0.0 |
| 2 | C1-O2-C3-C4 88°; N8-N9-C10-C11 -20°; C10-C11-C14-N15 -56° | 0.9 |
| 3 | C1-O2-C3-C4 -35°; N8-N9-C10-C11 147°; C10-C11-C14-N15 -26° | 2.8 |
| 4 | C1-O2-C3-C4 41°; N8-N9-C10-C11 4°; C10-C11-C14-N15 -98° | 3.4 |

### CC(C)N(C)c1cc(C=O)cnn1

| conformer | shape | energy above the lowest (kJ/mol) |
| --- | --- | --- |
| 1 | C1-C2-N4-C5 55°; C2-N4-C6-C7 -172°; C7-C8-C9-O10 0° | 0.0 |
| 2 | C1-C2-N4-C5 69°; C2-N4-C6-C7 172°; C7-C8-C9-O10 -180° | 2.1 |
| 3 | C1-C2-N4-C5 -56°; C2-N4-C6-C7 27°; C7-C8-C9-O10 -1° | 3.6 |
| 4 | C1-C2-N4-C5 70°; C2-N4-C6-C7 31°; C7-C8-C9-O10 -180° | 5.8 |
| 5 | C1-C2-N4-C5 108°; C2-N4-C6-C7 173°; C7-C8-C9-O10 0° | 7.7 |